**Enthalpies of isomers (calculated, isolated molecules, 298.15 K)**

**C14H19N3O2S (±0.3 kcal/mol)**

isomer: enthalpy above the lowest of these (kcal/mol)
- CS(=O)(=O)[C@]12NCC[C@H]1CC[C@H]2/N=C/c1ccccn1: 0.0
- CS(=O)(=O)[C@]12NCC[C@H]1CC[C@@H]2/N=C/c1ccccn1: 2.6
- CS(=O)(=O)[C@]12NCC[C@H]1CC[C@H]2/N=C\c1ccccn1: 4.3
- CS(=O)(=O)[C@]12NCC[C@H]1CC[C@@H]2/N=C\c1ccccn1: 8.5

**C16H22 (±0.3 kcal/mol)**

- c1ccc2c(c1)CCC[C@H]1CCCC[C@@H]1C2: 0.0
- c1ccc2c(c1)CCC[C@H]1CCCC[C@H]1C2: 5.2

**C5H9FN2O (±0.4 kcal/mol)**

- NCN1C[C@H](F)CC1=O: 0.0
- NN1CC[C@H](F)CC1=O: 15.5
- NC[C@H]1C(=O)N[C@@H]1CF: 18.0
- N[C@H]1CCN(F)C(=O)C1: 46.6
- NC[C@H]1CC(=O)N(F)C1: 51.1
- O/N=C\[C@H]1C[C@H](F)CN1: 51.4

**C6H13NS (±0.18 kcal/mol)**

- CSC/C=C/CCN: 0.0
- CSC/C=C\CCN: 1.4

**C9H11ClN2O2 (±0.2 kcal/mol)**

- COC(=O)C#C[C@]12NCN[C@H]1C[C@H]2Cl: 0.0
- COC(=O)C#C[C@]12NCN[C@H]1C[C@@H]2Cl: 2.1
- COC(=O)C#C[C@]12NCN[C@@H]1C[C@@H]2Cl: 29.9
- COC(=O)C#C[C@]12NCN[C@@H]1C[C@H]2Cl: 31.5

**C7H6F3NO (±0.5 kcal/mol)**

- COc1cc(C(F)(F)F)ccn1: 0.0
- OCc1cccnc1C(F)(F)F: 3.2
- FC(F)(F)c1coc(C2CC2)n1: 21.2
- ONc1cccc(C(F)(F)F)c1: 28.2
- N#C/C(=C/OC(F)(F)F)C1CC1: 35.5
- FC(F)(F)[C@H]1CN1c1ccco1: 38.7
- C#CC/C=N/C(=O)CC(F)(F)F: 43.8
- C#CC/N=C/C=C/OC(F)(F)F: 64.5